**Effects of one substituent (computed, isolated molecules, 298.15 K, from a machine-learned potential, ±2 kJ/mol)**

Deprotonation enthalpy

{"substituent": "nitro", "molecule": "COC(=O)CCCC[N+](=O)[O-]", "product": "COC(=O)CCC[CH-][N+](=O)[O-]", "deprotonation_enthalpy_kj_per_mol": 1470}
{"substituent": "azidocarbonyl", "molecule": "COC(=O)CCCCC(=O)N=[N+]=[N-]", "product": "COC(=O)CCC[CH-]C(=O)N=[N+]=[N-]", "deprotonation_enthalpy_kj_per_mol": 1472}
{"substituent": "formyl", "molecule": "COC(=O)CCCCC=O", "product": "COC(=O)CCC[CH-]C=O", "deprotonation_enthalpy_kj_per_mol": 1498}
{"substituent": "acetyl", "molecule": "COC(=O)CCCCC(C)=O", "product": "COC(=O)CCC[CH-]C(C)=O", "deprotonation_enthalpy_kj_per_mol": 1516}
{"substituent": "methylsulfonyl", "molecule": "COC(=O)CCCCS(C)(=O)=O", "product": "COC(=O)CCC[CH-]S(C)(=O)=O", "deprotonation_enthalpy_kj_per_mol": 1530}
{"substituent": "carboxy", "molecule": "COC(=O)CCCCC(=O)O", "product": "COC(=O)CCC[CH-]C(=O)O", "deprotonation_enthalpy_kj_per_mol": 1532}
{"substituent": "methoxycarbonyl", "molecule": "COC(=O)CCCCC(=O)OC", "product": "COC(=O)[CH-]CCCC(=O)OC", "deprotonation_enthalpy_kj_per_mol": 1536}
{"substituent": "cyano", "molecule": "COC(=O)CCCCC#N", "product": "COC(=O)CCC[CH-]C#N", "deprotonation_enthalpy_kj_per_mol": 1552}
{"substituent": "carbamoyl", "molecule": "COC(=O)CCCCC(N)=O", "product": "COC(=O)CCC[CH-]C(N)=O", "deprotonation_enthalpy_kj_per_mol": 1554}

Esterification with methanol with CO

{"substituent": "trifluoromethyl", "molecule": "CC(C)(C)C(NC(F)(F)F)C(=O)O", "product": "COC(=O)C(NC(F)(F)F)C(C)(C)C + O", "reaction_enthalpy_kj_per_mol": -24}
{"substituent": "isopropenyl", "molecule": "C=C(C)NC(C(=O)O)C(C)(C)C", "product": "C=C(C)NC(C(=O)OC)C(C)(C)C + O", "reaction_enthalpy_kj_per_mol": -23}
{"substituent": "dimethylamino", "molecule": "CN(C)NC(C(=O)O)C(C)(C)C", "product": "COC(=O)C(NN(C)C)C(C)(C)C + O", "reaction_enthalpy_kj_per_mol": -22}
{"substituent": "H", "molecule": "CC(C)(C)C(N)C(=O)O", "product": "COC(=O)C(N)C(C)(C)C + O", "reaction_enthalpy_kj_per_mol": -22}
{"substituent": "2-hydroxyethyl", "molecule": "CC(C)(C)C(NCCO)C(=O)O", "product": "COC(=O)C(NCCO)C(C)(C)C + O", "reaction_enthalpy_kj_per_mol": -21}
{"substituent": "2-oxopropyl", "molecule": "CC(=O)CNC(C(=O)O)C(C)(C)C", "product": "COC(=O)C(NCC(C)=O)C(C)(C)C + O", "reaction_enthalpy_kj_per_mol": -20}

Proton affinity

{"substituent": "mercapto", "molecule": "CC(=O)NCNC(=O)OCS", "product": "CC(=O)NCNC(=[OH+])OCS", "proton_affinity_kj_per_mol": 901}
{"substituent": "tert-butyl", "molecule": "CC(=O)NCNC(=O)OCC(C)(C)C", "product": "CC(=O)NCNC(=[OH+])OCC(C)(C)C", "proton_affinity_kj_per_mol": 911}
{"substituent": "carbamoyl", "molecule": "CC(=O)NCNC(=O)OCC(N)=O", "product": "CC(=O)NCNC(=[OH+])OCC(N)=O", "proton_affinity_kj_per_mol": 915}
{"substituent": "methoxycarbonyl", "molecule": "COC(=O)COC(=O)NCNC(C)=O", "product": "COC(=O)COC(=[OH+])NCNC(C)=O", "proton_affinity_kj_per_mol": 917}
{"substituent": "methoxy", "molecule": "COCOC(=O)NCNC(C)=O", "product": "COCOC(=[OH+])NCNC(C)=O", "proton_affinity_kj_per_mol": 934}
{"substituent": "methyl", "molecule": "CCOC(=O)NCNC(C)=O", "product": "CCOC(=[OH+])NCNC(C)=O", "proton_affinity_kj_per_mol": 937}
{"substituent": "vinyl", "molecule": "C=CCOC(=O)NCNC(C)=O", "product": "C=CCOC(=[OH+])NCNC(C)=O", "proton_affinity_kj_per_mol": 937}
{"substituent": "isopropyl", "molecule": "CC(=O)NCNC(=O)OCC(C)C", "product": "CC(=O)NCNC(=[OH+])OCC(C)C", "proton_affinity_kj_per_mol": 938}
{"substituent": "hydroxymethyl", "molecule": "CC(=O)NCNC(=O)OCCO", "product": "CC(=O)NCNC(=[OH+])OCCO", "proton_affinity_kj_per_mol": 939}
{"substituent": "phenyl", "molecule": "CC(=O)NCNC(=O)OCc1ccccc1", "product": "CC(=O)NCNC(=[OH+])OCc1ccccc1", "proton_affinity_kj_per_mol": 941}
{"substituent": "amino", "molecule": "CC(=O)NCNC(=O)OCN", "product": "CC(=O)NCNC(=[OH+])OCN", "proton_affinity_kj_per_mol": 944}
{"substituent": "benzyl", "molecule": "CC(=O)NCNC(=O)OCCc1ccccc1", "product": "CC(=O)NCNC(=[OH+])OCCc1ccccc1", "proton_affinity_kj_per_mol": 947}